# Bonds broken and formed (calculated, isolated molecules, 298.15 K, bond dissociation enthalpies in kJ/mol, ±1.9 kJ/mol)

CC(C)=[N+]=[N-] + Cl (hydrogen chloride) -> CC(CCl)=[N+]=[N-] + [H][H] (hydrogen): ΔH 63.5 kJ/mol
  broken: C-H in CC(C)=[N+]=[N-] 301.4, Cl-H in Cl (hydrogen chloride) 431.1
  formed: C-Cl in CC(CCl)=[N+]=[N-] 233.6, H-H in [H][H] (hydrogen) 435.4

CC(C)CC=[N+]=[N-] + ClCl (chlorine) -> [N-]=[N+]=CCl + CC(C)CCl: ΔH -60.3 kJ/mol
  broken: C-C in CC(C)CC=[N+]=[N-] 362.3, Cl-Cl in ClCl (chlorine) 242.0
  formed: C-Cl in [N-]=[N+]=CCl 306.9, C-Cl in CC(C)CCl 357.7